**Calculated proton affinity by substituent (gas phase, 298.15 K, machine-learned potential, ±0.5 kcal/mol)**

| substituent | molecule | product | proton affinity (kcal/mol) |
| --- | --- | --- | --- |
| carboxy | O=C(O)CS(=O)(=O)NC[N+](=O)[O-] | O=C(O)CS(=O)(=[OH+])NC[N+](=O)[O-] | 189.8 |
| fluoro | O=[N+]([O-])CNS(=O)(=O)CF | O=[N+]([O-])CNS(=O)(=[OH+])CF | 181.2 |
| cyclopropyl | O=[N+]([O-])CNS(=O)(=O)CC1CC1 | O=[N+]([O-])CNS(=O)(=[OH+])CC1CC1 | 192.9 |
| trifluoromethyl | O=[N+]([O-])CNS(=O)(=O)CC(F)(F)F | O=[N+]([O-])CNS(=O)(=[OH+])CC(F)(F)F | 180.1 |
| methoxycarbonyl | COC(=O)CS(=O)(=O)NC[N+](=O)[O-] | COC(=O)CS(=O)(=[OH+])NC[N+](=O)[O-] | 192.9 |